## Calculated reaction enthalpies from bond strengths (gas phase, 298.15 K, bond dissociation enthalpies in kcal/mol, ±0.5 kcal/mol)

CC1CC([N+](=O)[O-])C(=O)O1 + N (ammonia) → CC1CC(N)C(=O)O1 + O=[NH+][O-]
Broken: C-N in CC1CC([N+](=O)[O-])C(=O)O1 51.2, N-H in N (ammonia) 107.2
Formed: C-N in CC1CC(N)C(=O)O1 81.9, N-H in O=[NH+][O-] 70.4
ΔH = 158.4 - 152.3 = 6.1 kcal/mol